Tautomers, computed (isolated molecules, 298.15 K, ±1.9 kJ/mol)

tautomer A,tautomer B,ΔH (A to B) (kJ/mol),ΔG (A to B) (kJ/mol)
NC(=O)CC=NCS,NC(=O)C=CNCS,-20.9,-19.7
NC(=O)CC=NCS,N=C(O)CC=NCS,51.3,53.9
NC(=O)CC=NCS,NC(O)=CC=NCS,23.7,28.1
NC(=O)CC=NCS,N=C(O)C=CNCS,44.7,47.3
NC(=O)CC=NCc1ccccc1,NC(=O)C=CNCc1ccccc1,-3.7,-6.2
NC(=O)CC=NCc1ccccc1,N=C(O)C=CNCc1ccccc1,41.2,44.2
NC(=O)CC=NCc1ccccc1,NC(O)=CC=NCc1ccccc1,28.2,31.5
NC(=O)CC=NCc1ccccc1,N=C(O)CC=NCc1ccccc1,54.7,54.6
NC(=O)CN=CCC(=O)O,N=C(O)CN=CCC(=O)O,51.7,54.0
NC(=O)CN=CCC(=O)O,NC(O)=CNC=CC(=O)O,65.2,69.9
NC(=O)CN=CCC(=O)O,NC(O)=CN=CC=C(O)O,113.9,120.4
NC(=O)CN=CCC(=O)O,NC(O)=CN=CCC(=O)O,63.8,66.7
NC(=O)CN=CCC(F)(F)F,N=C(O)CN=CCC(F)(F)F,51.8,52.3
NC(=O)CN=CCC(F)(F)F,NC(O)=CN=CCC(F)(F)F,60.5,62.5